## Computed effects of one substituent (gas phase, 298.15 K, ±3 kJ/mol)

### Bond dissociation enthalpy

| substituent | molecule | product | bond dissociation enthalpy (kJ/mol) |
| --- | --- | --- | --- |
| vinyl | C=CN1CCOC(C(C)(C)C)C1 | C=CN1[CH]COC(C(C)(C)C)C1 + [H] | 385 |
| tert-butyl | CC(C)(C)C1CN(C(C)(C)C)CCO1 | CC(C)(C)C1CN(C(C)(C)C)[CH]CO1 + [H] | 385 |
| benzyl | CC(C)(C)C1CN(Cc2ccccc2)CCO1 | CC(C)(C)C1CN(Cc2ccccc2)[CH]CO1 + [H] | 389 |
| methyl | CN1CCOC(C(C)(C)C)C1 | CN1[CH]COC(C(C)(C)C)C1 + [H] | 389 |
| hydroxymethyl | CC(C)(C)C1CN(CO)CCO1 | CC(C)(C)C1CN(CO)[CH]CO1 + [H] | 391 |
| methylthio | CSN1CCOC(C(C)(C)C)C1 | CSN1[CH]COC(C(C)(C)C)C1 + [H] | 392 |
| carbamoyl | CC(C)(C)C1CN(C(N)=O)CCO1 | CC(C)(C)C1CN(C(N)=O)[CH]CO1 + [H] | 393 |
| trifluoromethyl | CC(C)(C)C1CN(C(F)(F)F)CCO1 | CC(C)(C)C1CN(C(F)(F)F)[CH]CO1 + [H] | 393 |
| nitro | CC(C)(C)C1CN([N+](=O)[O-])CCO1 | CC(C)(C)C1CN([N+](=O)[O-])[CH]CO1 + [H] | 394 |
| carboxy | CC(C)(C)C1CN(C(=O)O)CCO1 | CC(C)(C)C1CN(C(=O)O)[CH]CO1 + [H] | 395 |
| acetoxy | CC(=O)ON1CCOC(C(C)(C)C)C1 | CC(=O)ON1[CH]COC(C(C)(C)C)C1 + [H] | 404 |
| methylsulfonyl | CC(C)(C)C1CN(S(C)(=O)=O)CCO1 | CC(C)(C)C1CN(S(C)(=O)=O)[CH]CO1 + [H] | 407 |

| substituent | molecule | product | bond dissociation enthalpy (kJ/mol) |
| --- | --- | --- | --- |
| hydroxy | N#CCNC(=S)NO | N#CC[N]C(=S)NO + [H] | 402 |
| 4-cyanophenyl | N#CCNC(=S)Nc1ccc(C#N)cc1 | N#CC[N]C(=S)Nc1ccc(C#N)cc1 + [H] | 404 |
| isopropyl | CC(C)NC(=S)NCC#N | CC(C)NC(=S)[N]CC#N + [H] | 405 |
| H | N#CCNC(N)=S | N#CC[N]C(N)=S + [H] | 405 |
| chloro | N#CCNC(=S)NCl | N#CC[N]C(=S)NCl + [H] | 418 |
| trifluoromethoxy | N#CCNC(=S)NOC(F)(F)F | N#CC[N]C(=S)NOC(F)(F)F + [H] | 420 |

### Deprotonation enthalpy

| substituent | molecule | product | deprotonation enthalpy (kJ/mol) |
| --- | --- | --- | --- |
| nitro | C=Cc1cccc(NC(=O)C[N+](=O)[O-])c1 | C=Cc1cccc(NC(=O)[CH-][N+](=O)[O-])c1 | 1357 |
| acetyl | C=Cc1cccc(NC(=O)CC(C)=O)c1 | C=Cc1cccc(NC(=O)[CH-]C(C)=O)c1 | 1388 |
| methoxycarbonyl | C=Cc1cccc(NC(=O)CC(=O)OC)c1 | C=Cc1cccc(NC(=O)[CH-]C(=O)OC)c1 | 1407 |
| carbamoyl | C=Cc1cccc(NC(=O)CC(N)=O)c1 | C=Cc1cccc(NC(=O)[CH-]C(N)=O)c1 | 1420 |
| ethynyl | C#CCC(=O)Nc1cccc(C=C)c1 | C#C[CH-]C(=O)Nc1cccc(C=C)c1 | 1453 |
| mercapto | C=Cc1cccc(NC(=O)CS)c1 | C=Cc1cccc(NC(=O)[CH-]S)c1 | 1477 |
| bromo | C=Cc1cccc(NC(=O)CBr)c1 | C=Cc1cccc(NC(=O)[CH-]Br)c1 | 1492 |
| chloro | C=Cc1cccc(NC(=O)CCl)c1 | C=Cc1cccc(NC(=O)[CH-]Cl)c1 | 1497 |
| hydroxymethyl | C=Cc1cccc(NC(=O)CCO)c1 | C=Cc1cccc(NC(=O)[CH-]CO)c1 | 1502 |
| ethyl | C=Cc1cccc(NC(=O)CCC)c1 | C=Cc1cccc(NC(=O)[CH-]CC)c1 | 1528 |
| H | C=Cc1cccc(NC(C)=O)c1 | C=Cc1cccc(NC([CH2-])=O)c1 | 1532 |
| methoxy | C=Cc1cccc(NC(=O)COC)c1 | C=Cc1cccc(NC(=O)[CH-]OC)c1 | 1537 |